**Acidities of COc1cccc2cc(C(C)C)[nH]c12, computed (gas phase, 298.15 K, machine-learned potential, ±0.03 eV)**

ion formed	atom	deprotonation enthalpy (eV)
COc1cccc2cc(C(C)C)[n-]c12	N	15.117